Bond lengths and angles (calculated, gas phase, atoms numbered as in the SMILES, hydrogens last)

CP(C)CP:

bond,length (Å)
C1-P2,1.839
P2-C3,1.837
P2-C4,1.841
C4-P5,1.851

angle,value (degrees)
C1-P2-C3,98.2
C1-P2-C4,98.9
C3-P2-C4,100.1
P2-C4-P5,116.1

C=C(C)/C=C(/N)C1CC1:

bond,length (Å)
C1=C2,1.340
C2-C3,1.504
C2-C4,1.466
C4=C5,1.348
C5-N6,1.398
C5-C7,1.486
C7-C8,1.493
C8-C9,1.503
C9-C7,1.514

angle,value (degrees)
C1-C2-C3,121.1
C1-C2-C4,123.8
C3-C2-C4,115.1
C2-C4-C5,128.2
C4-C5-N6,121.4
C4-C5-C7,126.1
N6-C5-C7,112.5
C5-C7-C8,121.3
C5-C7-C9,117.9
C8-C7-C9,60.0
C7-C8-C9,60.7
C8-C9-C7,59.3

C[C@@H](c1ccncc1)[C@@H]([C@@H](NO)Oc1ccccn1)S(N)(=O)=O:

bond,length (Å)
C1-C2,1.524
C2-C3,1.517
C3:C4,1.394
C4:C5,1.387
C5:N6,1.338
N6:C7,1.333
C7:C8,1.391
C2-C9,1.547
C9-C10,1.529
C10-N11,1.438
N11-O12,1.425
C10-O13,1.426
O13-C14,1.351
C14:C15,1.400
C15:C16,1.378
C16:C17,1.398
C17:C18,1.379
C18:N19,1.346
C9-S20,1.803
S20-N21,1.640
S20=O22,1.429
S20=O23,1.435
C8:C3,1.390
N19:C14,1.321

angle,value (degrees)
C1-C2-C3,113.4
C1-C2-C9,113.7
C3-C2-C9,110.3
C2-C3-C4,120.1
C2-C3-C8,123.2
C4-C3-C8,116.7
C3-C4-C5,119.6
C4-C5-N6,123.8
C5-N6-C7,116.2
N6-C7-C8,124.1
C7-C8-C3,119.4
C2-C9-C10,114.8
C2-C9-S20,111.4
C10-C9-S20,111.3

C[C@@H](c1ccncc1)[C@H]([C@@H](NO)Oc1ccccn1)S(N)(=O)=O:

bond,length (Å)
C1-C2,1.528
C2-C3,1.515
C3:C4,1.393
C4:C5,1.390
C5:N6,1.335
N6:C7,1.335
C7:C8,1.389
C2-C9,1.551
C9-C10,1.523
C10-N11,1.429
N11-O12,1.422
C10-O13,1.453
O13-C14,1.363
C14:C15,1.397
C15:C16,1.380
C16:C17,1.395
C17:C18,1.381
C18:N19,1.344
C9-S20,1.815
S20-N21,1.636
S20=O22,1.429
S20=O23,1.426
C8:C3,1.393
N19:C14,1.318

angle,value (degrees)
C1-C2-C3,113.3
C1-C2-C9,111.0
C3-C2-C9,113.2
C2-C3-C4,122.7
C2-C3-C8,120.2
C4-C3-C8,117.0
C3-C4-C5,119.2
C4-C5-N6,124.1
C5-N6-C7,116.4
N6-C7-C8,123.9
C7-C8-C3,119.4
C2-C9-C10,114.5
C2-C9-S20,110.3
C10-C9-S20,108.7

CN(/C=C/CC(=O)O)CCCl:

bond,length (Å)
C1-N2,1.445
N2-C3,1.382
C3=C4,1.342
C4-C5,1.502
C5-C6,1.506
C6=O7,1.202
C6-O8,1.352
N2-C9,1.448
C9-C10,1.522
C10-Cl11,1.784

angle,value (degrees)
C1-N2-C3,117.4
C1-N2-C9,116.8
C3-N2-C9,116.6
N2-C3-C4,126.9
C3-C4-C5,121.3
C4-C5-C6,111.3
C5-C6-O7,126.0
C5-C6-O8,111.6
O7-C6-O8,122.4
N2-C9-C10,112.8
C9-C10-Cl11,109.9

CN(/C=C\CC(=O)O)CCCl:

bond,length (Å)
C1-N2,1.447
N2-C3,1.380
C3=C4,1.347
C4-C5,1.509
C5-C6,1.508
C6=O7,1.206
C6-O8,1.347
N2-C9,1.447
C9-C10,1.522
C10-Cl11,1.786

angle,value (degrees)
C1-N2-C3,121.7
C1-N2-C9,116.6
C3-N2-C9,116.1
N2-C3-C4,131.3
C3-C4-C5,128.8
C4-C5-C6,108.0
C5-C6-O7,125.2
C5-C6-O8,112.4
O7-C6-O8,122.4
N2-C9-C10,112.0
C9-C10-Cl11,109.8